**Isomers, computed (isolated molecules, 298.15 K)**

C11H14N2O (±3 kJ/mol)

isomer,relative enthalpy (kJ/mol)
c1ccc(NC[C@H]2[C@H]3NCO[C@@H]23)cc1,207
O=C(c1ccncn1)C1CCCCC1,27
O=C(Nc1ccccc1)[C@H]1CCNC1,4
O=C(Nc1cccnc1)C1CCCC1,0

C5H10O2 (±0.7 kJ/mol)

isomer,relative enthalpy (kJ/mol)
COC[C@H]1C[C@@H]1O,4
COC[C@H]1C[C@H]1O,0

C10H10O (±0.9 kJ/mol)

isomer,relative enthalpy (kJ/mol)
c1ccc2c(c1)O[C@H]1CC[C@H]21,129
c1ccc2c(c1)O[C@H]1CC[C@@H]21,0

C10H16N4O (±1 kJ/mol)

isomer,relative enthalpy (kJ/mol)
NN[C@H]1CCC[C@@H]1[C@@H](O)c1cccnn1,5
NN[C@H]1CCC[C@@H]1[C@H](O)c1cccnn1,1
NN[C@H]1CCC[C@H]1[C@@H](O)c1cccnn1,0
NN[C@H]1CCC[C@H]1[C@H](O)c1cccnn1,0

C15H20ClN3O2S (±1.3 kJ/mol)

isomer,relative enthalpy (kJ/mol)
CC(=O)[C@]12CSCO[C@@H]1CC[C@H](CNc1cnncc1Cl)C2,15
CC(=O)[C@]12CSCO[C@H]1CC[C@@H](CNc1cnncc1Cl)C2,10
CC(=O)[C@]12CSCO[C@H]1CC[C@H](CNc1cnncc1Cl)C2,6
CC(=O)[C@]12CSCO[C@@H]1CC[C@@H](CNc1cnncc1Cl)C2,0

C10H19NSi (±2 kJ/mol)

isomer,relative enthalpy (kJ/mol)
C#CCCN(C)/C=C/[Si](C)(C)C,251
CC#CCN(C)/C=C/[Si](C)(C)C,241
C[Si](C)(C)/N=C/C=C/C1CCC1,115
C[Si](C)(C)[C@H]1CC[C@@H](CC#N)C1,19
C[Si](C)(C)[C@@H]1CC[C@H](C#N)CC1,0